# Electron affinities of radicals (computed, gas phase, 298.15 K, from a machine-learned potential, ±0.5 kcal/mol)

radical: anion | electron affinity (kcal/mol)
[NH]CC1CCCC(CN)O1: [NH-]CC1CCCC(CN)O1 | 22.3
[NH]CCOCCN: [NH-]CCOCCN | 25.9
COC(=O)C1CO[C](C#N)C1: COC(=O)C1CO[C-](C#N)C1 | 29.5
CC(C)N(c1ccccc1)S(=O)(=O)C1CCC(C[N]CCO)C1: CC(C)N(c1ccccc1)S(=O)(=O)C1CCC(C[N-]CCO)C1 | 42.9
[CH2]C(=O)NCOC(=O)Cc1ccccc1: [CH2-]C(=O)NCOC(=O)Cc1ccccc1 | 45.5
COC(=O)[C]1COC(C#N)C1: COC(=O)[C-]1COC(C#N)C1 | 47.8
O=C[C](O)C(O)C(F)F: O=C[C-](O)C(O)C(F)F | 49.3
[O]CC1CCN(Br)CC1: [O-]CC1CCN(Br)CC1 | 49.5
CC(=O)NCOC(=O)[CH]c1ccccc1: CC(=O)NCOC(=O)[CH-]c1ccccc1 | 53.6
[CH2]S(=O)(=O)N1CCOC(OC)C1: [CH2-]S(=O)(=O)N1CCOC(OC)C1 | 53.9
[CH2]S(=O)(=O)c1ccc2ccc(C=C)cc2n1: C=Cc1ccc2ccc(S([CH2-])(=O)=O)nc2c1 | 56.2
CC(C)N(c1ccccc1)S(=O)(=O)C1CCC(CNCC[O])C1: CC(C)N(c1ccccc1)S(=O)(=O)C1CCC(CNCC[O-])C1 | 64.5
CC(=O)[N]COC(=O)Cc1ccccc1: CC(=O)[N-]COC(=O)Cc1ccccc1 | 72.0
[O]C(C=O)C(O)C(F)F: O=CC([O-])C(O)C(F)F | 77.3
[O]C(C(F)F)C(O)C=O: O=CC(O)C([O-])C(F)F | 78.2
CC(=O)Oc1nc(C([O])=O)cs1: CC(=O)Oc1nc(C(=O)[O-])cs1 | 88.8